**Calculated proton affinities (isolated molecules, 298.15 K, from a machine-learned potential, ±2 kJ/mol)**

Brc1cccc(NCC2CC2)c1:

ion formed: atom | proton affinity (kJ/mol)
- Brc1cccc([NH2+]CC2CC2)c1: N | 915.6

Brc1cccc(NCCc2ccccc2)c1:

- Brc1cccc([NH2+]CCc2ccccc2)c1: N | 925.0

C#CCNc1cccc(-c2ccccc2)c1:

- C#CC[NH2+]c1cccc(-c2ccccc2)c1: N | 915.1

C#CCNc1cccc(Br)c1:

- C#CC[NH2+]c1cccc(Br)c1: N | 891.9

C#CCNc1cccc(C(=O)O)c1:

- C#CC[NH2+]c1cccc(C(=O)O)c1: N | 895.7
- C#CCNc1cccc(C(O)=[OH+])c1: O | 848.5

C#CCNc1cccc(C(=O)OC)c1:

- C#CC[NH2+]c1cccc(C(=O)OC)c1: N | 903.8
- C#CCNc1cccc(C(=[OH+])OC)c1: O | 870.7
- C#CCNc1cccc(C(=O)[OH+]C)c1: O | 783.9